## Enthalpies of isomers (calculated, isolated molecules, 298.15 K)

### C6H8N2O4 (±0.01 eV)

isomer	enthalpy above the lowest of these (eV)
COC(=O)CC(=O)/N=C\C(N)=O	0.085
COC(=O)CC(=O)/N=C/C(N)=O	0.000

### C5H6Br2S (±0.008 eV)

isomer	enthalpy above the lowest of these (eV)
C=C[C@H](Br)S/C=C/Br	0.047
C=C[C@H](Br)S/C=C\Br	0.000

### C6H12O2 (±0.008 eV)

isomer	enthalpy above the lowest of these (eV)
COC/C=C\COC	0.070
COC/C=C/COC	0.000

### C7H15NO3S (±0.01 eV)

isomer	enthalpy above the lowest of these (eV)
CN(C)C/C=C\COS(C)(=O)=O	0.075
CN(C)C/C=C/COS(C)(=O)=O	0.000

### C14H20N2O4 (±0.04 eV)

isomer	enthalpy above the lowest of these (eV)
C#C[C@@]1(OCc2nnoc2OC)CC[C@H](OCC)CC1	4.128
CC(C)c1cccc([C@H](O)[C@@H]2C[C@H]([N+](=O)[O-])CCO2)n1	1.947
COC(=O)CN(C)c1ccc(CO[C@H]2CCCO2)nc1	0.487
O=C(O)c1nnc(COC2CCCCCCC2)cc1O	0.199
C=C[C@H]1C[C@H]2O[C@H](O)CC[C@@](C)(C(=O)O)[C@@H]2[C@H](C#N)N1	0.000

### C10H13NOS (±0.02 eV)

isomer	enthalpy above the lowest of these (eV)
CSC[C@H](N=O)c1ccc(C)cc1	2.808
C=C[C@H](N/C=C/CO)c1cccs1	2.345
Cc1ccc(/C=N/C[S@](C)=O)cc1	1.629
C=C(C)CC(=N)OCc1cccs1	1.541
CC(C)C[C@](O)(C#N)c1cccs1	1.150
c1cncc(O[C@H]2CCCCS2)c1	1.018
CSCC(=O)NCc1ccccc1	0.155
CC(=O)NCCc1cccc(S)c1	0.000

### C11H16 (±0.009 eV)

isomer	enthalpy above the lowest of these (eV)
CC#C[C@H]1CC[C@H](C2CC2)C1	0.008
CC#C[C@H]1CC[C@@H](C2CC2)C1	0.000

### C9H7FOS (±0.02 eV)

isomer	enthalpy above the lowest of these (eV)
O=C=C(S)Cc1ccc(F)cc1	0.548
CSc1ccc2cc(F)oc2c1	0.127
CSc1cc2ccc(F)cc2o1	0.000